Calculated tautomers (gas phase, 298.15 K, ±0.4 kcal/mol)

tautomer A: tautomer B | ΔH (A to B) (kcal/mol) | ΔG (A to B) (kcal/mol) | B at equilibrium (%)
- O=COC(=O)C1CCS1: O=COC(O)=C1CCS1 | 18.2 | 18.4 | <1